Computed geometry and vibrations of CC/C=C/N, C4H9N (gas phase, Å, at the energy minimum)

14
CC/C=C/N
H -1.5680 0.4152 2.5864
C -0.5019 0.8128 0.7331
C 1.1484 -0.0189 -0.9465
H 2.4205 -1.0877 -2.1063
C -0.1154 0.1300 -0.5418
H -0.6667 -0.9674 1.9550
C -1.2734 -0.1064 1.6763
H 1.9596 0.3664 -0.3401
N 1.5620 -0.5659 -2.1667
H 0.8490 -1.1082 -2.6284
H -0.9185 -0.2617 -1.1604
H 0.3986 1.1808 1.2289
H -1.1156 1.6906 0.5138
H -2.1786 -0.4796 1.1967

Frequencies (harmonic, cm-1): 98, 187, 210, 291, 354, 413, 517, 685, 779, 821, 911, 962, 1026, 1083, 1096, 1155, 1236, 1294, 1331, 1348, 1398, 1412, 1490, 1505, 1513, 1654, 1738, 3022, 3034, 3064, 3109, 3116, 3127, 3166, 3553, 3656
Zero-point energy: 331 kJ/mol
Entropy at 298.15 K (vibrations below 60 cm^-1 counted as 60): 325.8 J/(mol K)
Rotational constants (GHz): 18.671, 2.123, 2.075